Conformers (calculated, isolated molecules, atoms numbered as in the SMILES, hydrogens last, machine-learned potential, ±0.1 kcal/mol):

C[Si](C)(C)[C@H](O)c1ccccc1

conformer: shape | energy above the lowest (kcal/mol)
1: C1-Si2-C5-O6 59°; Si2-C5-O6-H23 -179°; Si2-C5-C7-C8 87° | 0.00
2: C1-Si2-C5-O6 -53°; Si2-C5-O6-H23 55°; Si2-C5-C7-C8 -84° | 1.68

N#CC/C=C/OCc1ccco1

1: C2-C3-C4-C5 0°; C4-C5-O6-C7 0°; C5-O6-C7-C8 70°; O6-C7-C8-C9 49° | 0.00
2: C2-C3-C4-C5 -119°; C4-C5-O6-C7 -2°; C5-O6-C7-C8 -68°; O6-C7-C8-C9 -53° | 0.18
3: C2-C3-C4-C5 119°; C4-C5-O6-C7 0°; C5-O6-C7-C8 -70°; O6-C7-C8-C9 -52° | 0.23
4: C2-C3-C4-C5 -120°; C4-C5-O6-C7 -4°; C5-O6-C7-C8 -73°; O6-C7-C8-C9 119° | 0.33
5: C2-C3-C4-C5 1°; C4-C5-O6-C7 0°; C5-O6-C7-C8 -179°; O6-C7-C8-C9 0° | 0.36

O[C@H]([SiH3])[C@H](O)Cc1cccs1

1: H12-O1-C2-Si3 69°; O1-C2-C4-O5 64°; C2-C4-O5-H18 -168°; C2-C4-C6-C7 174°; C4-C6-C7-C8 -100° | 0.00
2: H12-O1-C2-Si3 168°; O1-C2-C4-O5 -55°; C2-C4-O5-H18 179°; C2-C4-C6-C7 176°; C4-C6-C7-C8 -90°; hydrogen bond O1-H···O5 2.16 Å | 0.04
3: H12-O1-C2-Si3 168°; O1-C2-C4-O5 -54°; C2-C4-O5-H18 171°; C2-C4-C6-C7 -178°; C4-C6-C7-C8 97°; hydrogen bond O1-H···O5 2.15 Å | 0.43
4: H12-O1-C2-Si3 162°; O1-C2-C4-O5 -52°; C2-C4-O5-H18 -72°; C2-C4-C6-C7 60°; C4-C6-C7-C8 -99°; hydrogen bond O1-H···O5 2.17 Å | 0.44
5: H12-O1-C2-Si3 -159°; O1-C2-C4-O5 44°; C2-C4-O5-H18 -35°; C2-C4-C6-C7 58°; C4-C6-C7-C8 78°; hydrogen bond O5-H···O1 2.10 Å | 0.84

CC#C[C@H](Br)Cc1cccs1

1: C3-C4-C6-C7 -64°; C4-C6-C7-C8 93° | 0.00
2: C3-C4-C6-C7 -175°; C4-C6-C7-C8 -107° | 0.29
3: C3-C4-C6-C7 56°; C4-C6-C7-C8 91° | 0.65
4: C3-C4-C6-C7 54°; C4-C6-C7-C8 -86° | 0.94